Calculated enthalpies of isomers (gas phase, 298.15 K, machine-learned potential, ±2 kJ/mol)

C8H9N3O:

isomer	ΔH relative to the lowest isomer listed (kJ/mol)
CC#Cc1cc(NC(C)=O)[nH]n1	162
N#C[C@](N)(O)Cc1ccncc1	60
C=Cc1cc(NC(C)=O)ncn1	0
Nc1nnc2c(c1C=O)CCC2	88
COc1ccc(NN)c(C#N)c1	172
O[C@H](c1ccc[nH]1)n1cccn1	98

C8H11NS:

isomer	ΔH relative to the lowest isomer listed (kJ/mol)
CC(C)c1ccc(S)nc1	0
CCc1ccc(SC)cn1	15